Calculated tautomers (gas phase, 298.15 K, from a machine-learned potential, ±1.7 kJ/mol)

| tautomer A | tautomer B | ΔH (A to B) (kJ/mol) | ΔG (A to B) (kJ/mol) | B at equilibrium (%) |
| --- | --- | --- | --- | --- |
| NC(=CO)C(O)NCO | NC(CO)C(=O)NCO | -102 | -102 | >99 |
| N=C(CO)C(O)NCO | NC(CO)C(=O)NCO | -102 | -102 | >99 |
| NC(C=O)C(O)NCO | NC(CO)C(=O)NCO | -76 | -77 | >99 |
| NC(CO)=C(O)NCO | NC(CO)C(=O)NCO | -113 | -112 | >99 |
| CC(O)=NCCCBr | CC(=O)NCCCBr | -63 | -66 | >99 |
| C=C(O)NCCCBr | CC(=O)NCCCBr | -105 | -109 | >99 |
| C#CCCC(S)C=CO | C#CCCC(S)CC=O | -28 | -29 | >99 |
| CC(=O)Nc1ccc(C(=N)O)c(C(F)(F)F)c1 | CC(=O)Nc1ccc(C(N)=O)c(C(F)(F)F)c1 | -51 | -51 | >99 |
| CC(O)=Nc1ccc(C(N)=O)c(C(F)(F)F)c1 | CC(=O)Nc1ccc(C(N)=O)c(C(F)(F)F)c1 | -44 | -46 | >99 |
| C=C(O)N=C1C=CC(C(=N)O)C(C(F)(F)F)=C1 | CC(=O)Nc1ccc(C(N)=O)c(C(F)(F)F)c1 | -247 | -250 | >99 |
| C=C(O)Nc1ccc(C(N)=O)c(C(F)(F)F)c1 | CC(=O)Nc1ccc(C(N)=O)c(C(F)(F)F)c1 | -99 | -101 | >99 |
| O=[N+]([O-])OOC(O)=Cc1ccc(Cl)cc1 | O=C(Cc1ccc(Cl)cc1)OO[N+](=O)[O-] | -78 | -78 | >99 |
| CS(=O)(=O)C1CCCC1=C1C=CC(=N)C=C1 | CS(=O)(=O)C1CCC=C1c1ccc(N)cc1 | -81 | -82 | >99 |